Distorted molecules, calculated positions (bohr) and forces (hartree/bohr, ±0.00018). Atoms in the order of the SMILES, hydrogens last

**NC(=O)[C@H]1CC[C@H](C2CCC2)C1**

Energy above the relaxed shape: 0.0779 hartree

atom x y z Fx Fy Fz
N1 3.315 5.162 4.556 -0.0289 0.0866 0.0536
C2 3.584 3.466 2.673 0.0277 -0.0113 0.0241
O3 5.118 1.764 2.925 -0.0002 -0.0062 -0.0065
C4 1.870 3.714 0.488 -0.0199 -0.0308 -0.0138
C5 3.061 2.484 -1.969 0.0828 0.1147 0.0474
C6 1.396 0.824 -3.000 -0.0549 -0.1250 -0.0052
C7 0.039 -0.402 -0.678 0.0515 -0.0205 0.0268
C8 -2.165 -1.992 -1.266 -0.0442 -0.0124 0.0492
C9 -2.049 -4.693 -2.383 0.0671 0.0233 0.0009
C10 -4.063 -5.566 -0.667 -0.0030 -0.0271 0.0280
C11 -3.592 -3.374 1.169 0.0596 -0.0047 -0.0045
C12 -0.487 1.929 0.977 0.0658 -0.0308 0.0356
H13 4.260 5.290 6.347 -0.0127 -0.0209 -0.0503
H14 2.150 6.845 4.389 0.0274 -0.0497 -0.0054
H15 1.264 5.642 0.273 -0.0017 0.0080 -0.0046
H16 4.865 1.641 -1.344 -0.0098 0.0019 -0.0059
H17 3.480 4.092 -3.240 0.0063 -0.0081 0.0032
H18 2.312 -0.725 -4.056 -0.0050 0.0083 -0.0021
H19 -0.122 1.495 -4.033 -0.0251 0.0245 -0.0297
H20 1.542 -1.683 0.388 -0.0268 0.0255 -0.0198
H21 -3.707 -0.811 -1.953 0.0002 -0.0017 -0.0168
H22 -2.131 -4.652 -4.418 -0.0048 -0.0142 -0.0063
H23 -0.126 -5.504 -1.710 -0.0291 0.0109 -0.0161
H24 -5.849 -5.418 -1.500 -0.0301 0.0026 -0.0127
H25 -3.866 -7.500 0.088 -0.0018 0.0081 -0.0028
H26 -5.143 -2.480 2.118 -0.0074 0.0056 0.0021
H27 -2.025 -3.892 2.597 -0.0259 0.0077 -0.0194
H28 -2.089 2.731 0.448 -0.0722 0.0432 -0.0373
H29 -0.913 1.627 3.021 0.0152 -0.0076 -0.0118

**CC(C)(C)CSCCF**

Energy above the relaxed shape: 0.2046 hartree

atom x y z Fx Fy Fz
C1 3.003 0.753 -3.334 0.0481 -0.0441 0.0064
C2 2.389 0.618 -0.445 -0.0677 0.1206 -0.1329
C3 2.876 -1.650 0.555 0.0363 -0.0157 0.1863
C4 3.748 2.747 0.516 -0.3313 0.0697 0.0699
C5 -0.440 1.464 -0.531 -0.0404 0.0019 -0.0037
S6 -2.756 -0.857 -2.238 0.0319 0.0209 0.0234
C7 -3.819 -2.477 0.498 -0.0906 -0.0301 -0.0092
C8 -6.233 -1.068 1.810 0.1024 0.0211 0.0024
F9 -6.890 -2.554 3.825 -0.0142 0.0055 -0.0029
H10 4.993 0.227 -3.446 0.0182 0.0177 0.0062
H11 2.626 -0.947 -4.484 -0.0352 0.0165 -0.0015
H12 2.839 2.665 -4.001 -0.0100 -0.0019 -0.0143
H13 1.976 -2.993 -0.206 -0.0661 -0.1092 -0.0622
H14 4.761 -2.128 0.951 0.0309 -0.0038 -0.0084
H15 2.110 -1.638 2.785 0.0138 -0.0010 -0.0506
H16 3.167 4.624 -0.044 0.0007 -0.0005 -0.0179
H17 5.313 2.671 0.824 0.3326 -0.0244 0.0483
H18 2.906 2.966 2.784 0.0226 -0.0063 -0.0501
H19 -0.879 3.326 -1.513 0.0199 -0.0246 0.0040
H20 -1.262 1.869 1.348 0.0043 -0.0126 -0.0018
H21 -4.801 -4.354 -0.099 0.0213 0.0281 0.0003
H22 -2.521 -3.094 1.879 0.0222 0.0049 0.0140
H23 -7.612 -0.778 0.351 -0.0146 -0.0003 0.0043
H24 -5.260 0.819 2.522 -0.0351 -0.0327 -0.0100